Electron affinities of radicals (computed, isolated molecules, 298.15 K, ±2 kJ/mol)

{"radical": "[C]#CN1CCC(NC(C)=O)CC1=O", "anion": "[C-]#CN1CCC(NC(C)=O)CC1=O", "electron_affinity_kj_per_mol": 285}
{"radical": "C#CN1CCC([N]C(C)=O)CC1=O", "anion": "C#CN1CCC([N-]C(C)=O)CC1=O", "electron_affinity_kj_per_mol": 315}
{"radical": "C#CN1CCC(NC([CH2])=O)CC1=O", "anion": "C#CN1CCC(NC([CH2-])=O)CC1=O", "electron_affinity_kj_per_mol": 191}
{"radical": "C#CN1CCC(NC(C)=O)[CH]C1=O", "anion": "C#CN1CCC(NC(C)=O)[CH-]C1=O", "electron_affinity_kj_per_mol": 225}
{"radical": "COC(=O)c1cccc(O[CH]C#N)c1", "anion": "COC(=O)c1cccc(O[CH-]C#N)c1", "electron_affinity_kj_per_mol": 178}
{"radical": "O=COC(=O)[CH]C(=O)O", "anion": "O=COC(=O)[CH-]C(=O)O", "electron_affinity_kj_per_mol": 370}
{"radical": "[O]C(=O)CC(=O)OC=O", "anion": "O=COC(=O)CC(=O)[O-]", "electron_affinity_kj_per_mol": 415}
{"radical": "COc1cc(C([O])=O)on1", "anion": "COc1cc(C(=O)[O-])on1", "electron_affinity_kj_per_mol": 394}